Calculated conformers (isolated molecules, atoms numbered as in the SMILES, hydrogens last, from a machine-learned potential, ±0.004 eV):

**C[C@H]1SC[C@H]([C@](C)(CCl)C/N=N/c2cncs2)[C@@H]1Oc1nnns1**

conformer: shape | ΔE (eV)
- 1: C4-C5-C6-C7 66°; C5-C6-C8-Cl9 73°; C5-C6-C10-N11 78°; C6-C10-N11-N12 116°; N11-N12-C13-C14 177° | 0.000
- 2: C4-C5-C6-C7 -42°; C5-C6-C8-Cl9 -58°; C5-C6-C10-N11 -64°; C6-C10-N11-N12 -117°; N11-N12-C13-C14 -178° | 0.013
- 3: C4-C5-C6-C7 -166°; C5-C6-C8-Cl9 63°; C5-C6-C10-N11 -174°; C6-C10-N11-N12 126°; N11-N12-C13-C14 -180° | 0.023
- 4: C4-C5-C6-C7 -34°; C5-C6-C8-Cl9 -174°; C5-C6-C10-N11 -52°; C6-C10-N11-N12 -116°; N11-N12-C13-C14 -179° | 0.095
- 5: C4-C5-C6-C7 -56°; C5-C6-C8-Cl9 -50°; C5-C6-C10-N11 49°; C6-C10-N11-N12 128°; N11-N12-C13-C14 8° | 0.203

**C[C@H]1SC[C@H]([C@@](C)(CCl)C/N=N/c2cncs2)[C@@H]1Oc1nnns1**

- 1: C4-C5-C6-C7 -56°; C5-C6-C8-Cl9 58°; C5-C6-C10-N11 80°; C6-C10-N11-N12 -134°; N11-N12-C13-C14 -175° | 0.000
- 2: C4-C5-C6-C7 -51°; C5-C6-C8-Cl9 61°; C5-C6-C10-N11 74°; C6-C10-N11-N12 111°; N11-N12-C13-C14 -20° | 0.150
- 3: C4-C5-C6-C7 -86°; C5-C6-C8-Cl9 -81°; C5-C6-C10-N11 55°; C6-C10-N11-N12 -121°; N11-N12-C13-C14 -178° | 0.158
- 4: C4-C5-C6-C7 44°; C5-C6-C8-Cl9 -62°; C5-C6-C10-N11 -77°; C6-C10-N11-N12 -142°; N11-N12-C13-C14 -8° | 0.209
- 5: C4-C5-C6-C7 -45°; C5-C6-C8-Cl9 61°; C5-C6-C10-N11 -170°; C6-C10-N11-N12 135°; N11-N12-C13-C14 -4° | 0.247

**CC#CC=C=CCO**

- 1: C5-C6-C7-O8 -118°; C6-C7-O8-H16 59° | 0.000
- 2: C5-C6-C7-O8 119°; C6-C7-O8-H16 -59° | 0.000
- 3: C5-C6-C7-O8 127°; C6-C7-O8-H16 173° | 0.063

**N#CCCOC(=N)C[SiH3]**

- 1: C2-C3-C4-O5 -57°; C3-C4-O5-C6 -77°; C4-O5-C6-N7 -1°; O5-C6-C8-Si9 -80° | 0.000
- 2: C2-C3-C4-O5 58°; C3-C4-O5-C6 78°; C4-O5-C6-N7 -1°; O5-C6-C8-Si9 -78° | 0.009
- 3: C2-C3-C4-O5 -175°; C3-C4-O5-C6 -80°; C4-O5-C6-N7 1°; O5-C6-C8-Si9 -80° | 0.017
- 4: C2-C3-C4-O5 174°; C3-C4-O5-C6 80°; C4-O5-C6-N7 -2°; O5-C6-C8-Si9 -81° | 0.021
- 5: C2-C3-C4-O5 64°; C3-C4-O5-C6 -178°; C4-O5-C6-N7 -1°; O5-C6-C8-Si9 80° | 0.030

**C=C[C@H](/C(=N\O)C(F)(F)F)C(C)(C)[C@H]1NCCCCS1**

- 1: C1-C2-C3-C4 -118°; C2-C3-C4-N5 -66°; C4-N5-O6-H25 178°; C3-C4-C7-F8 -87°; C2-C3-C11-C12 26° | 0.000
- 2: C1-C2-C3-C4 -111°; C2-C3-C4-N5 -49°; C4-N5-O6-H25 179°; C3-C4-C7-F8 52°; C2-C3-C11-C12 61° | 0.038
- 3: C1-C2-C3-C4 -94°; C2-C3-C4-N5 135°; C4-N5-O6-H25 -177°; C3-C4-C7-F8 -21°; C2-C3-C11-C12 -164° | 0.055
- 4: C1-C2-C3-C4 -98°; C2-C3-C4-N5 125°; C4-N5-O6-H25 -179°; C3-C4-C7-F8 11°; C2-C3-C11-C12 68° | 0.055
- 5: C1-C2-C3-C4 -103°; C2-C3-C4-N5 -50°; C4-N5-O6-H25 -180°; C3-C4-C7-F8 -75°; C2-C3-C11-C12 63° | 0.090

**C=C[C@H](/C(=N\O)C(F)(F)F)C(C)(C)[C@@H]1NCCCCS1**

- 1: C1-C2-C3-C4 -117°; C2-C3-C4-N5 129°; C4-N5-O6-H25 -177°; C3-C4-C7-F8 -32°; C2-C3-C11-C12 -81° | 0.000
- 2: C1-C2-C3-C4 -104°; C2-C3-C4-N5 -47°; C4-N5-O6-H25 177°; C3-C4-C7-F8 -88°; C2-C3-C11-C12 63° | 0.051
- 3: C1-C2-C3-C4 -114°; C2-C3-C4-N5 118°; C4-N5-O6-H25 -176°; C3-C4-C7-F8 -29°; C2-C3-C11-C12 -69°; hydrogen bond N15-H···O6 2.06 Å | 0.060
- 4: C1-C2-C3-C4 -109°; C2-C3-C4-N5 -48°; C4-N5-O6-H25 179°; C3-C4-C7-F8 -64°; C2-C3-C11-C12 -176° | 0.069
- 5: C1-C2-C3-C4 -110°; C2-C3-C4-N5 -42°; C4-N5-O6-H25 179°; C3-C4-C7-F8 3°; C2-C3-C11-C12 -176° | 0.097